Acidities (calculated, isolated molecules, 298.15 K, ±0.5 kcal/mol)

CSc1c[nH]c(C#N)n1

ion formed	atom	deprotonation enthalpy (kcal/mol)
CSc1c[n-]c(C#N)n1	N	324.1

C#CN1CCOC(S)C1

ion formed	atom	deprotonation enthalpy (kcal/mol)
C#CN1CCOC([S-])C1	S	343.4
[C-]#CN1CCOC(S)C1	C	373.9

OC1CCCCC1O

ion formed	atom	deprotonation enthalpy (kcal/mol)
[O-]C1CCCCC1O	O	363.5